Geometry of NC(=O)/C=C\C(=O)CC(F)(F)F, C6H6F3NO2, calculated (gas phase, Å, at the energy minimum):

18
NC(=O)/C=C\C(=O)CC(F)(F)F C6H6F3NO2
N -3.290 -0.445 0.487
C -2.023 0.002 0.304
O -1.444 0.692 1.127
C -1.375 -0.427 -0.961
C -0.148 -0.010 -1.274
C 0.673 0.947 -0.457
O 0.804 2.088 -0.828
C 1.425 0.412 0.749
C 2.706 -0.264 0.338
F 3.354 -0.755 1.398
F 2.473 -1.293 -0.496
F 3.539 0.566 -0.292
H -3.791 -0.131 1.297
H -3.783 -0.934 -0.234
H -1.918 -1.074 -1.637
H 0.305 -0.313 -2.210
H 0.821 -0.310 1.290
H 1.671 1.248 1.398

Rotational constants (GHz): 1.815, 0.499, 0.477